Conformers of NC(=O)CNS(=O)(=O)CC(F)(F)F (computed, isolated molecules, atoms numbered as in the SMILES, hydrogens last, ±0.004 eV):

| conformer | shape | relative energy (eV) |
| --- | --- | --- |
| 1 | H14-N1-C2-O3 7°; N1-C2-C4-N5 177°; C2-C4-N5-S6 -96°; C4-N5-S6-O7 -45°; N5-S6-C9-C10 -93° | 0.000 |
| 2 | H14-N1-C2-O3 174°; N1-C2-C4-N5 -19°; C2-C4-N5-S6 141°; C4-N5-S6-O7 -48°; N5-S6-C9-C10 67° | 0.045 |
| 3 | H14-N1-C2-O3 -4°; N1-C2-C4-N5 42°; C2-C4-N5-S6 -103°; C4-N5-S6-O7 173°; N5-S6-C9-C10 -70°; hydrogen bond N1-H···O8 2.17 Å | 0.058 |
| 4 | H14-N1-C2-O3 9°; N1-C2-C4-N5 2°; C2-C4-N5-S6 -110°; C4-N5-S6-O7 -15°; N5-S6-C9-C10 71° | 0.078 |
| 5 | H14-N1-C2-O3 -3°; N1-C2-C4-N5 175°; C2-C4-N5-S6 -95°; C4-N5-S6-O7 -41°; N5-S6-C9-C10 176° | 0.078 |